Computed conformers (isolated molecules, atoms numbered as in the SMILES, hydrogens last, from a machine-learned potential, ±0.4 kJ/mol)

O=N[C@H](Cc1ccncc1)c1cccs1:

| conformer | shape | relative energy (kJ/mol) |
| --- | --- | --- |
| 1 | O1-N2-C3-C4 10°; N2-C3-C4-C5 172°; C3-C4-C5-C6 -85°; N2-C3-C11-C12 -118° | 0.0 |
| 2 | O1-N2-C3-C4 -110°; N2-C3-C4-C5 -180°; C3-C4-C5-C6 91°; N2-C3-C11-C12 51° | 0.4 |
| 3 | O1-N2-C3-C4 -129°; N2-C3-C4-C5 65°; C3-C4-C5-C6 -94°; N2-C3-C11-C12 -107° | 1.1 |
| 4 | O1-N2-C3-C4 -134°; N2-C3-C4-C5 68°; C3-C4-C5-C6 85°; N2-C3-C11-C12 81° | 2.2 |
| 5 | O1-N2-C3-C4 -105°; N2-C3-C4-C5 -66°; C3-C4-C5-C6 87°; N2-C3-C11-C12 38° | 5.4 |

FC(F)(F)[C@]12CNCC[C@@H]1CNCN2:

| conformer | shape | relative energy (kJ/mol) |
| --- | --- | --- |
| 1 | F1-C2-C5-C6 59°; C2 on C5 axial; N14 on C5 equatorial; C11 on C10 equatorial; C2 on C5 axial; C6 on C5 equatorial; C9 on C10 equatorial | 0.0 |
| 2 | F1-C2-C5-C6 -51°; C2 on C5 axial; N14 on C5 equatorial; C11 on C10 equatorial; C2 on C5 axial; C6 on C5 equatorial; C9 on C10 equatorial | 6.3 |
| 3 | F1-C2-C5-C6 -51°; C2 on C5 axial; N14 on C5 equatorial; C11 on C10 equatorial; C2 on C5 axial; C6 on C5 equatorial; C9 on C10 equatorial | 8.9 |
| 4 | F1-C2-C5-C6 -65° | 17.3 |
| 5 | F1-C2-C5-C6 -58° | 23.6 |

C/N=C(/COC(F)(F)F)C(=O)OC:

| conformer | shape | relative energy (kJ/mol) |
| --- | --- | --- |
| 1 | N2-C3-C4-O5 128°; C3-C4-O5-C6 160°; C4-O5-C6-F7 177°; N2-C3-C10-O11 -40°; C3-C10-O12-C13 178° | 0.0 |
| 2 | N2-C3-C4-O5 -134°; C3-C4-O5-C6 81°; C4-O5-C6-F7 -60°; N2-C3-C10-O11 41°; C3-C10-O12-C13 -178° | 1.9 |
| 3 | N2-C3-C4-O5 -130°; C3-C4-O5-C6 -168°; C4-O5-C6-F7 61°; N2-C3-C10-O11 -124°; C3-C10-O12-C13 178° | 2.6 |
| 4 | N2-C3-C4-O5 -136°; C3-C4-O5-C6 85°; C4-O5-C6-F7 61°; N2-C3-C10-O11 -119°; C3-C10-O12-C13 178° | 3.3 |
| 5 | N2-C3-C4-O5 -8°; C3-C4-O5-C6 102°; C4-O5-C6-F7 -173°; N2-C3-C10-O11 28°; C3-C10-O12-C13 -179° | 10.7 |

C=CCC(=O)SCP(C)C:

| conformer | shape | relative energy (kJ/mol) |
| --- | --- | --- |
| 1 | C1-C2-C3-C4 -121°; C2-C3-C4-O5 -65°; C3-C4-S6-C7 -179°; C4-S6-C7-P8 -97°; S6-C7-P8-C9 -52° | 0.0 |
| 2 | C1-C2-C3-C4 -126°; C2-C3-C4-O5 -51°; C3-C4-S6-C7 179°; C4-S6-C7-P8 -177°; S6-C7-P8-C9 -50° | 6.7 |
| 3 | C1-C2-C3-C4 -121°; C2-C3-C4-O5 -61°; C3-C4-S6-C7 -179°; C4-S6-C7-P8 175°; S6-C7-P8-C9 -176° | 8.1 |
| 4 | C1-C2-C3-C4 -123°; C2-C3-C4-O5 -59°; C3-C4-S6-C7 -180°; C4-S6-C7-P8 -178°; S6-C7-P8-C9 75° | 8.3 |
| 5 | C1-C2-C3-C4 113°; C2-C3-C4-O5 -89°; C3-C4-S6-C7 -175°; C4-S6-C7-P8 -176°; S6-C7-P8-C9 -51° | 9.1 |

C=C[C@H](C#CC)S/C=C/C(=O)OC:

| conformer | shape | relative energy (kJ/mol) |
| --- | --- | --- |
| 1 | C1-C2-C3-C4 5°; C2-C3-S7-C8 66°; C3-S7-C8-C9 -179°; C8-C9-C10-O11 1°; C9-C10-O12-C13 180° | 0.0 |
| 2 | C1-C2-C3-C4 6°; C2-C3-S7-C8 67°; C3-S7-C8-C9 -175°; C8-C9-C10-O11 1°; C9-C10-O12-C13 180° | 0.0 |
| 3 | C1-C2-C3-C4 -127°; C2-C3-S7-C8 -62°; C3-S7-C8-C9 -178°; C8-C9-C10-O11 -1°; C9-C10-O12-C13 -180° | 3.0 |
| 4 | C1-C2-C3-C4 -122°; C2-C3-S7-C8 75°; C3-S7-C8-C9 -169°; C8-C9-C10-O11 -1°; C9-C10-O12-C13 180° | 5.6 |
| 5 | C1-C2-C3-C4 -127°; C2-C3-S7-C8 -63°; C3-S7-C8-C9 -176°; C8-C9-C10-O11 178°; C9-C10-O12-C13 180° | 6.5 |

C=C[C@H](C#CC)S/C=C\C(=O)OC:

| conformer | shape | relative energy (kJ/mol) |
| --- | --- | --- |
| 1 | C1-C2-C3-C4 5°; C2-C3-S7-C8 66°; C3-S7-C8-C9 -180°; C8-C9-C10-O11 0°; C9-C10-O12-C13 180° | 0.0 |
| 2 | C1-C2-C3-C4 6°; C2-C3-S7-C8 67°; C3-S7-C8-C9 -179°; C8-C9-C10-O11 0°; C9-C10-O12-C13 -180° | 0.1 |
| 3 | C1-C2-C3-C4 -126°; C2-C3-S7-C8 -64°; C3-S7-C8-C9 -179°; C8-C9-C10-O11 0°; C9-C10-O12-C13 180° | 4.4 |
| 4 | C1-C2-C3-C4 -126°; C2-C3-S7-C8 -64°; C3-S7-C8-C9 -179°; C8-C9-C10-O11 -1°; C9-C10-O12-C13 180° | 4.4 |
| 5 | C1-C2-C3-C4 -122°; C2-C3-S7-C8 75°; C3-S7-C8-C9 -176°; C8-C9-C10-O11 -1°; C9-C10-O12-C13 180° | 7.6 |